**Conformers, computed (isolated molecules, atoms numbered as in the SMILES, hydrogens last, ±0.4 kJ/mol)**

CC(=O)/C=C/C=C\OC(F)(F)F:

conformer	shape	energy above the lowest (kJ/mol)
1	C1-C2-C4-C5 0°; C4-C5-C6-C7 180°; C6-C7-O8-C9 -180°; C7-O8-C9-F10 60°	0.00
2	C1-C2-C4-C5 180°; C4-C5-C6-C7 -180°; C6-C7-O8-C9 178°; C7-O8-C9-F10 60°	2.89
3	C1-C2-C4-C5 -179°; C4-C5-C6-C7 0°; C6-C7-O8-C9 178°; C7-O8-C9-F10 60°	10.72
4	C1-C2-C4-C5 0°; C4-C5-C6-C7 1°; C6-C7-O8-C9 175°; C7-O8-C9-F10 -61°	12.47
5	C1-C2-C4-C5 0°; C4-C5-C6-C7 180°; C6-C7-O8-C9 1°; C7-O8-C9-F10 179°	21.75

CC(=O)/C=C\C=C/OC(F)(F)F:

conformer	shape	energy above the lowest (kJ/mol)
1	C1-C2-C4-C5 -179°; C4-C5-C6-C7 180°; C6-C7-O8-C9 -180°; C7-O8-C9-F10 60°	0.00
2	C1-C2-C4-C5 -1°; C4-C5-C6-C7 -180°; C6-C7-O8-C9 176°; C7-O8-C9-F10 180°	11.28
3	C1-C2-C4-C5 -179°; C4-C5-C6-C7 -178°; C6-C7-O8-C9 3°; C7-O8-C9-F10 58°	24.51
4	C1-C2-C4-C5 -153°; C4-C5-C6-C7 44°; C6-C7-O8-C9 -173°; C7-O8-C9-F10 179°	24.52
5	C1-C2-C4-C5 28°; C4-C5-C6-C7 52°; C6-C7-O8-C9 -180°; C7-O8-C9-F10 -180°	26.75

CC(=O)/C=C\C=C\OC(F)(F)F:

conformer	shape	energy above the lowest (kJ/mol)
1	C1-C2-C4-C5 178°; C4-C5-C6-C7 180°; C6-C7-O8-C9 176°; C7-O8-C9-F10 -60°	0.00
2	C1-C2-C4-C5 179°; C4-C5-C6-C7 179°; C6-C7-O8-C9 -2°; C7-O8-C9-F10 -179°	4.46
3	C1-C2-C4-C5 0°; C4-C5-C6-C7 180°; C6-C7-O8-C9 173°; C7-O8-C9-F10 179°	10.20
4	C1-C2-C4-C5 -1°; C4-C5-C6-C7 -179°; C6-C7-O8-C9 1°; C7-O8-C9-F10 61°	14.26
5	C1-C2-C4-C5 39°; C4-C5-C6-C7 43°; C6-C7-O8-C9 -180°; C7-O8-C9-F10 60°	24.90

CC(=O)/C=C/C=C/Oc1ccccc1:

conformer	shape	energy above the lowest (kJ/mol)
1	C1-C2-C4-C5 -179°; C4-C5-C6-C7 -179°; C6-C7-O8-C9 161°; C7-O8-C9-C10 150°	0.00
2	C1-C2-C4-C5 1°; C4-C5-C6-C7 -179°; C6-C7-O8-C9 161°; C7-O8-C9-C10 147°	0.16
3	C1-C2-C4-C5 -2°; C4-C5-C6-C7 178°; C6-C7-O8-C9 2°; C7-O8-C9-C10 -101°	1.07
4	C1-C2-C4-C5 180°; C4-C5-C6-C7 -179°; C6-C7-O8-C9 1°; C7-O8-C9-C10 91°	1.29

CC(=O)/C=C\C=C/Oc1ccccc1:

conformer	shape	energy above the lowest (kJ/mol)
1	C1-C2-C4-C5 180°; C4-C5-C6-C7 -179°; C6-C7-O8-C9 -158°; C7-O8-C9-C10 31°	0.00
2	C1-C2-C4-C5 3°; C4-C5-C6-C7 -178°; C6-C7-O8-C9 -159°; C7-O8-C9-C10 -148°	9.43

CC(=O)/C=C/C=C\S(C)(=O)=O:

conformer	shape	energy above the lowest (kJ/mol)
1	C1-C2-C4-C5 0°; C4-C5-C6-C7 -180°; C6-C7-S8-C9 108°	0.00
2	C1-C2-C4-C5 0°; C4-C5-C6-C7 -180°; C6-C7-S8-C9 -180°	6.44
3	C1-C2-C4-C5 173°; C4-C5-C6-C7 -177°; C6-C7-S8-C9 80°	6.98
4	C1-C2-C4-C5 -168°; C4-C5-C6-C7 178°; C6-C7-S8-C9 -83°	7.13
5	C1-C2-C4-C5 174°; C4-C5-C6-C7 -45°; C6-C7-S8-C9 -56°	18.11